Heats of reaction (calculated, isolated molecules, 298.15 K, ±3 kJ/mol)

| reaction | heat of reaction (kJ/mol) | Gibbs energy of reaction (kJ/mol) |
| --- | --- | --- |
| COc1cccc(OP(=O)(O)O)c1 + O (water) ⇌ COc1cccc(O)c1 + O=P(O)(O)O (phosphoric acid) | -5 | -8 |
| COc1cccc(OP(=O)(O)O)c1 + ClCl (chlorine) ⇌ COc1cc(Cl)cc(OP(=O)(O)O)c1 + Cl (hydrogen chloride) | -122 | -119 |
| COc1cccc(OP(=O)(O)O)c1 + ClCl (chlorine) ⇌ O=P(O)(O)Oc1cccc(OCCl)c1 + Cl (hydrogen chloride) | -126 | -123 |
| COc1cccc(OP(=O)(O)O)c1 + ClCl (chlorine) ⇌ COc1ccc(Cl)c(OP(=O)(O)O)c1 + Cl (hydrogen chloride) | -117 | -113 |
| CP(C)c1cccc(OP(=O)(O)O)c1 + ClCl (chlorine) ⇌ CP(CCl)c1cccc(OP(=O)(O)O)c1 + Cl (hydrogen chloride) | -109 | -108 |
| CP(C)c1cccc(OP(=O)(O)O)c1 + O[N+](=O)[O-] (nitric acid) ⇌ CP(C)c1cccc(OP(=O)(O)O)c1[N+](=O)[O-] + O (water) | -115 | -102 |
| CP(C)c1cccc(OP(=O)(O)O)c1 + O (water) ⇌ CP(C)c1cccc(O)c1 + O=P(O)(O)O (phosphoric acid) | -3 | -8 |
| CP(C)c1cccc(OP(=O)(O)O)c1 + ClCl (chlorine) ⇌ CP(C)c1cc(Cl)cc(OP(=O)(O)O)c1 + Cl (hydrogen chloride) | -121 | -118 |